(LiI)2 clusters by shape (from a machine-learned potential, ±1.7 kJ/mol), computed

| shape | neighbours per atom | length × width × height (Å) | energy above the lowest (kJ/mol) |
| --- | --- | --- | --- |
| chain | 1.5 | 7.5 × 0.0 × 0.0 | 120 |
| flat ring | 2.0 | 3.6 × 2.4 × 0.0 | 0 |

Lowest (Å):
4
Li2I2
Li     -0.022      0.385      0.339
I      -0.005     -0.147      2.858
I       0.000      2.906     -0.184
Li      0.001      2.374      2.335